Computed positions (Å) and forces (meV/Å, ±9), a distorted molecule. Atoms in the order of the SMILES, hydrogens last

COC/C(C)=C/c1ccc(OC)cc1:

Energy above the relaxed shape: 2006 meV

{"atoms": ["C", "O", "C", "C", "C", "C", "C", "C", "C", "C", "O", "C", "C", "C", "H", "H", "H", "H", "H", "H", "H", "H", "H", "H", "H", "H", "H", "H", "H", "H"],
 "positions": [[2.264, -1.026, 3.574], [3.263, -0.325, 2.884], [3.203, -0.622, 1.528], [1.966, 0.001, 0.911], [1.639, 1.391, 1.067], [1.161, -0.859, 0.233], [-0.103, -0.509, -0.503], [-1.224, -1.443, -0.542], [-2.31, -1.219, -1.204], [-2.552, -0.046, -1.883], [-3.76, 0.152, -2.57], [-3.878, 1.352, -3.229], [-1.511, 0.971, -1.903], [-0.386, 0.656, -1.239], [1.225, -0.673, 3.432], [2.329, -2.127, 3.384], [2.394, -0.815, 4.72], [3.234, -1.721, 1.305], [4.098, -0.166, 1.072], [0.64, 1.704, 1.069], [2.044, 1.682, 2.17], [2.223, 1.988, 0.489], [1.362, -2.02, 0.234], [-1.074, -2.428, -0.025], [-3.206, -1.887, -1.25], [-3.207, 1.501, -4.09], [-4.955, 1.323, -3.676], [-3.873, 2.209, -2.541], [-1.631, 1.846, -2.366], [0.543, 1.332, -1.255]],
 "forces": [[-368.0, -142.0, 2997.0], [-12.0, -345.0, 746.0], [189.0, 607.0, -1167.0], [-900.0, -3429.0, -1447.0], [1554.0, 598.0, 5294.0], [-735.0, -1380.0, -455.0], [-2117.0, -1202.0, -284.0], [6209.0, -1573.0, 3295.0], [-6189.0, 7.0, -2548.0], [878.0, 3258.0, -1341.0], [1696.0, -1687.0, 1460.0], [-2896.0, 1164.0, -1507.0], [-2790.0, -4689.0, 1044.0], [5193.0, 701.0, 1724.0], [454.0, -102.0, -701.0], [-99.0, 819.0, 147.0], [232.0, -591.0, -2088.0], [-123.0, 801.0, 340.0], [-188.0, -168.0, 212.0], [-1480.0, -28.0, -393.0], [-926.0, -535.0, -2178.0], [1514.0, 1890.0, -2014.0], [-173.0, 2456.0, 54.0], [-263.0, 1025.0, -442.0], [1153.0, 127.0, 278.0], [140.0, -160.0, 518.0], [1857.0, 127.0, 710.0], [318.0, -136.0, -201.0], [-346.0, 3095.0, -1763.0], [-1782.0, -506.0, -290.0]]}

Bond to hydrogen, length, relaxed length, force on H away from its neighbour:
C1–H15 1.106 1.093 -369
C1–H16 1.119 1.095 -836
C1–H17 1.172 1.086 -2121
C3–H18 1.122 1.096 -856
C3–H19 1.103 1.091 -310
C5–H20 1.047 1.088 1403
C5–H21 1.211 1.090 -2423
C5–H22 1.016 1.093 3128
C6–H23 1.178 1.087 -2449
C8–H24 1.123 1.083 -1138
C9–H25 1.119 1.080 -1011
C12–H26 1.102 1.090 -341
C12–H27 1.166 1.085 -1990
C12–H28 1.099 1.091 -230
C13–H29 0.997 1.079 3576
C14–H30 1.149 1.080 -1734